Geometry of C=CC/C(=C/C(=O)OC)C1CC1, C10H14O2, computed (isolated molecules, Å, at the energy minimum)

26
C=CC/C(=C/C(=O)OC)C1CC1
H 1.71 -0.12 1.81
C -1.05 0.49 2.78
H 1.03 -0.48 -1.30
C 3.66 0.18 0.10
C -1.13 0.34 1.27
C 2.51 0.85 0.10
H -0.07 0.49 3.24
H 1.23 1.55 1.63
C -1.75 -1.90 -3.49
H -2.44 2.00 1.93
H -1.82 0.01 3.35
H -1.28 -2.25 -4.40
H 2.35 1.63 -0.64
O -0.68 -1.38 -2.69
C 1.40 0.62 1.07
H -0.69 2.46 1.83
H -2.00 -0.17 0.89
H 4.44 0.39 -0.62
H 3.84 -0.61 0.82
C -1.42 1.68 1.94
H -2.24 -2.72 -2.98
C 0.09 0.18 0.46
C 0.10 -0.37 -0.77
C -1.08 -0.88 -1.50
O -2.24 -0.88 -1.15
H -2.48 -1.12 -3.70

Rotational constants (GHz): 1.067, 0.620, 0.411